## Bond lengths and angles of C[C@H](/C=N/O)Oc1c(F)nnnc1N[C@H](O)C=O (computed, gas phase, atoms numbered as in the SMILES, hydrogens last)

| bond | length (Å) |
| --- | --- |
| C1-C2 | 1.515 |
| C2-C3 | 1.504 |
| C3=N4 | 1.270 |
| N4-O5 | 1.384 |
| C2-O6 | 1.436 |
| O6-C7 | 1.352 |
| C7:C8 | 1.371 |
| C8-F9 | 1.325 |
| C8:N10 | 1.326 |
| N10:N11 | 1.312 |
| N11:N12 | 1.319 |
| N12:C13 | 1.349 |
| C13-N14 | 1.346 |
| N14-C15 | 1.434 |
| C15-O16 | 1.405 |
| C15-C17 | 1.517 |
| C17=O18 | 1.206 |
| C13:C7 | 1.405 |
| C1-H19 | 1.088 |
| C1-H20 | 1.089 |
| C1-H21 | 1.087 |
| C2-H22 | 1.093 |
| C3-H23 | 1.087 |
| O5-H24 | 0.965 |
| N14-H25 | 1.021 |
| C15-H26 | 1.096 |
| O16-H27 | 0.967 |
| C17-H28 | 1.099 |

| angle | value (degrees) |
| --- | --- |
| C1-C2-C3 | 111.3 |
| C1-C2-O6 | 107.9 |
| C3-C2-O6 | 109.7 |
| C2-C3-N4 | 119.6 |
| C3-N4-O5 | 113.0 |
| C2-O6-C7 | 117.6 |
| O6-C7-C8 | 124.5 |
| O6-C7-C13 | 121.7 |
| C8-C7-C13 | 113.6 |
| C7-C8-F9 | 119.4 |
| C7-C8-N10 | 124.9 |
| F9-C8-N10 | 115.7 |
| C8-N10-N11 | 118.6 |
| N10-N11-N12 | 121.6 |